## Enthalpies of isomers of C4H6F3NO, calculated (isolated molecules, 298.15 K, ±0.19 kcal/mol)

isomer	enthalpy above the lowest of these (kcal/mol)
N/C=C(/O)CC(F)(F)F	3.5
N/C=C(\O)CC(F)(F)F	0.0